# Computed effects of one substituent (isolated molecules, 298.15 K, from a machine-learned potential, ±0.5 kcal/mol)

## Bond dissociation enthalpy

substituent      molecule                product                         bond dissociation enthalpy (kcal/mol)
tert-butyl       CC(C)(C)CC(N)CC(F)(F)F  CC(C)(C)C[CH]CC(F)(F)F + [NH2]  83.3
bromo            NC(CBr)CC(F)(F)F        [NH2] + FC(F)(F)C[CH]CBr        83.9
methylthio       CSCC(N)CC(F)(F)F        CSC[CH]CC(F)(F)F + [NH2]        85.0
isopropyl        CC(C)CC(N)CC(F)(F)F     CC(C)C[CH]CC(F)(F)F + [NH2]     85.5
aminomethyl      NCCC(N)CC(F)(F)F        NCC[CH]CC(F)(F)F + [NH2]        85.8
chloro           NC(CCl)CC(F)(F)F        [NH2] + FC(F)(F)C[CH]CCl        85.9
H                CC(N)CC(F)(F)F          C[CH]CC(F)(F)F + [NH2]          86.1
methyl           CCC(N)CC(F)(F)F         CC[CH]CC(F)(F)F + [NH2]         86.1
vinyl            C=CCC(N)CC(F)(F)F       C=CC[CH]CC(F)(F)F + [NH2]       86.6
hydroxymethyl    NC(CCO)CC(F)(F)F        [NH2] + OCC[CH]CC(F)(F)F        86.8
fluoro           NC(CF)CC(F)(F)F         [NH2] + FC[CH]CC(F)(F)F         86.9
phenyl           NC(Cc1ccccc1)CC(F)(F)F  [NH2] + FC(F)(F)C[CH]Cc1ccccc1  86.9
acetyl           CC(=O)CC(N)CC(F)(F)F    CC(=O)C[CH]CC(F)(F)F + [NH2]    87.2
carboxy          NC(CC(=O)O)CC(F)(F)F    [NH2] + O=C(O)C[CH]CC(F)(F)F    87.4
cyano            N#CCC(N)CC(F)(F)F       N#CC[CH]CC(F)(F)F + [NH2]       87.4
methoxy          COCC(N)CC(F)(F)F        COC[CH]CC(F)(F)F + [NH2]        87.4
methoxycarbonyl  COC(=O)CC(N)CC(F)(F)F   COC(=O)C[CH]CC(F)(F)F + [NH2]   87.4
acetoxy          CC(=O)OCC(N)CC(F)(F)F   CC(=O)OC[CH]CC(F)(F)F + [NH2]   87.5
amino            NCC(N)CC(F)(F)F         NC[CH]CC(F)(F)F + [NH2]         87.6
carbamoyl        NC(=O)CC(N)CC(F)(F)F    NC(=O)C[CH]CC(F)(F)F + [NH2]    88.2

substituent      molecule                  product                           bond dissociation enthalpy (kcal/mol)
tert-butyl       CC(C)(C)CC(=O)c1ccccc1    CC(C)(C)CC(=O)c1[c]cccc1 + [H]    111.3
mercapto         O=C(CS)c1ccccc1           O=C(CS)c1[c]cccc1 + [H]           111.5
methylthio       CSCC(=O)c1ccccc1          CSCC(=O)c1[c]cccc1 + [H]          111.5
amino            NCC(=O)c1ccccc1           NCC(=O)c1[c]cccc1 + [H]           111.5
trifluoromethyl  O=C(CC(F)(F)F)c1ccccc1    O=C(CC(F)(F)F)c1[c]cccc1 + [H]    111.6
fluoro           O=C(CF)c1ccccc1           O=C(CF)c1[c]cccc1 + [H]           111.6
isopropyl        CC(C)CC(=O)c1ccccc1       CC(C)CC(=O)c1[c]cccc1 + [H]       111.6
methyl           CCC(=O)c1ccccc1           CCC(=O)c1[c]cccc1 + [H]           111.6
methoxy          COCC(=O)c1ccccc1          COCC(=O)c1[c]cccc1 + [H]          111.7
dimethylamino    CN(C)CC(=O)c1ccccc1       CN(C)CC(=O)c1[c]cccc1 + [H]       111.7
aminomethyl      NCCC(=O)c1ccccc1          NCCC(=O)c1[c]cccc1 + [H]          111.8
cyclopropyl      O=C(CC1CC1)c1ccccc1       O=C(CC1CC1)c1[c]cccc1 + [H]       111.8
hydroxymethyl    O=C(CCO)c1ccccc1          O=C(CCO)c1[c]cccc1 + [H]          111.8
cyano            N#CCC(=O)c1ccccc1         N#CCC(=O)c1[c]cccc1 + [H]         112.0
hydroxy          O=C(CO)c1ccccc1           O=C(CO)c1[c]cccc1 + [H]           112.0
chloro           O=C(CCl)c1ccccc1          O=C(CCl)c1[c]cccc1 + [H]          112.1
methylsulfonyl   CS(=O)(=O)CC(=O)c1ccccc1  CS(=O)(=O)CC(=O)c1[c]cccc1 + [H]  112.1
ethynyl          C#CCC(=O)c1ccccc1         C#CCC(=O)c1[c]cccc1 + [H]         112.1
acetamido        CC(=O)NCC(=O)c1ccccc1     CC(=O)NCC(=O)c1[c]cccc1 + [H]     112.2
formyl           O=CCC(=O)c1ccccc1         O=CCC(=O)c1[c]cccc1 + [H]         112.2

## Deprotonation enthalpy

substituent      molecule                      product                           deprotonation enthalpy (kcal/mol)
trifluoromethyl  O=[N+]([O-])CC#CC(F)(F)F      O=[N+]([O-])[CH-]C#CC(F)(F)F      325.7
4-pyridyl        O=[N+]([O-])CC#Cc1ccncc1      O=[N+]([O-])[CH-]C#Cc1ccncc1      328.0
4-chlorophenyl   O=[N+]([O-])CC#Cc1ccc(Cl)cc1  O=[N+]([O-])[CH-]C#Cc1ccc(Cl)cc1  331.3
2-oxopropyl      CC(=O)CC#CC[N+](=O)[O-]       CC(=O)CC#C[CH-][N+](=O)[O-]       335.3
hydroxymethyl    O=[N+]([O-])CC#CCO            O=[N+]([O-])[CH-]C#CCO            335.7
methoxymethyl    COCC#CC[N+](=O)[O-]           COCC#C[CH-][N+](=O)[O-]           337.5
benzyl           O=[N+]([O-])CC#CCc1ccccc1     O=[N+]([O-])[CH-]C#CCc1ccccc1     338.6
H                C#CC[N+](=O)[O-]              C#C[CH-][N+](=O)[O-]              339.2
aminomethyl      NCC#CC[N+](=O)[O-]            NCC#C[CH-][N+](=O)[O-]            339.2
propargyl        C#CCC#CC[N+](=O)[O-]          C#CCC#C[CH-][N+](=O)[O-]          339.5
cyclobutyl       O=[N+]([O-])CC#CC1CCC1        O=[N+]([O-])[CH-]C#CC1CCC1        341.5